## Isomers (calculated, isolated molecules, 298.15 K)

### C12H13F (±0.2 kcal/mol)

isomer	ΔH relative to the lowest isomer listed (kcal/mol)
Cc1ccc(/C=C(/F)C2CC2)cc1	0.3
Cc1ccc(/C=C(\F)C2CC2)cc1	0.0

### C11H13NO (±0.6 kcal/mol)

isomer	ΔH relative to the lowest isomer listed (kcal/mol)
NCc1cc(C=O)cc(C2CC2)c1	17.9
CC(=O)c1cccc(C2CC2)c1N	2.8
C#Cc1cc(C(C)C)cc(OC)n1	35.0
CC(=O)Nc1ccccc1C1CC1	0.0

### C8H14O2 (±0.2 kcal/mol)

isomer	ΔH relative to the lowest isomer listed (kcal/mol)
C[C@H]1CCC(=O)[C@H](CO)C1	1.5
C[C@H]1CCC(=O)[C@@H](CO)C1	0.0

### C9H12FNO (±0.5 kcal/mol)

isomer	ΔH relative to the lowest isomer listed (kcal/mol)
Nc1ccc(COCCF)cc1	17.3
COCNc1ccc(C)cc1F	17.9
NCC[C@H](F)Oc1ccccc1	10.3
Cc1ccc([C@](N)(O)CF)cc1	0.0